## Reaction energies (computed, isolated molecules, 298.15 K, machine-learned potential, ±0.6 kcal/mol)

| reaction | type | ΔH (kcal/mol) |
| --- | --- | --- |
| CSCCC(C)CO → C=C(C)CCSC + water (O) | loss of water | 7.8 |
| CSCCC(C)CO + chlorine (ClCl) → CSCCC(C)(Cl)CO + hydrogen chloride (Cl) | chlorination of a saturated carbon | -32.9 |
| O=C(Cl)c1nnns1 + water (O) → O=C(O)c1nnns1 + hydrogen chloride (Cl) | hydrolysis of the acyl chloride | -12.2 |
| O=C(Cl)c1nnns1 + methane (C) → Cc1nnns1 + O=CCl | exchange of groups with methane | -1.0 |
| CSC1(C)CCCC1 + chlorine (ClCl) → CC1(SCCl)CCCC1 + hydrogen chloride (Cl) | chlorination of a saturated carbon | -27.6 |
| CSC1(C)CCCC1 + hydrogen peroxide (OO) → CS(=O)C1(C)CCCC1 + water (O) | oxidation of the sulfur atom with hydrogen peroxide | -53.4 |
| Cc1cnc(P(C)C)s1 + chlorine (ClCl) → Cc1sc(P(C)C)nc1Cl + hydrogen chloride (Cl) | chlorination of the aromatic ring | -28.9 |
| Cc1cnc(P(C)C)s1 + chlorine (ClCl) → Cc1cnc(P(C)CCl)s1 + hydrogen chloride (Cl) | chlorination of a saturated carbon | -26.5 |
| CC(C)COC(=O)CF + methane (C) → CC(C)COC=O + CCF | exchange of groups with methane | 3.6 |
| CC(C)COC(=O)CF + water (O) → CC(C)CO + O=C(O)CF | hydrolysis of the C(=O)-O bond | 5.1 |
| OCc1ccncc1O + nitric acid (O[N+](=O)[O-]) → O=[N+]([O-])c1nccc(CO)c1O + water (O) | nitration of the aromatic ring with nitric acid | -31.0 |